**Conformers of O=C(C[C@H](O)[C@@H]1CCOc2snnc21)c1cncc2cc[nH]c12, calculated (isolated molecules, atoms numbered as in the SMILES, hydrogens last, ±0.4 kJ/mol)**

conformer	shape	energy above the lowest (kJ/mol)
1	O1-C2-C3-C4 8°; C2-C3-C4-O5 -61°; C3-C4-O5-H27 59°; C3-C4-C6-C7 -176°; O1-C2-C15-C16 179°; hydrogen bond O5-H···O1 2.01 Å; hydrogen bond N22-H···O1 2.19 Å	0.00
2	O1-C2-C3-C4 8°; C2-C3-C4-O5 -62°; C3-C4-O5-H27 64°; C3-C4-C6-C7 66°; O1-C2-C15-C16 179°; hydrogen bond O5-H···O1 2.06 Å; hydrogen bond N22-H···O1 2.19 Å	2.50
3	O1-C2-C3-C4 9°; C2-C3-C4-O5 -152°; C3-C4-O5-H27 -178°; C3-C4-C6-C7 -57°; O1-C2-C15-C16 180°; hydrogen bond O5-H···N13 2.02 Å; hydrogen bond N22-H···O1 2.17 Å	5.54
4	O1-C2-C3-C4 -79°; C2-C3-C4-O5 -62°; C3-C4-O5-H27 -178°; C3-C4-C6-C7 -57°; O1-C2-C15-C16 176°; hydrogen bond O5-H···N13 2.01 Å; hydrogen bond N22-H···O1 2.16 Å	6.23
5	O1-C2-C3-C4 3°; C2-C3-C4-O5 -164°; C3-C4-O5-H27 -59°; C3-C4-C6-C7 -161°; O1-C2-C15-C16 -180°; hydrogen bond N22-H···O1 2.18 Å	7.80